Calculated tautomeric equilibria (gas phase, 298.15 K, machine-learned potential, ±0.4 kcal/mol):

| tautomer A | tautomer B | ΔH (A to B) (kcal/mol) | ΔG (A to B) (kcal/mol) | B at equilibrium (%) |
| --- | --- | --- | --- | --- |
| OCC1CC(F)=C(O)O1 | O=C1OC(CO)CC1F | -27.7 | -27.3 | >99 |
| OCC1CC(O)=C(O)O1 | O=C1OC(CO)CC1O | -27.2 | -26.6 | >99 |
| O=C1CC(CO)OC1O | O=C1OC(CO)CC1O | -13.9 | -13.5 | >99 |
| OCC1C=C(O)C(O)O1 | O=C1OC(CO)CC1O | -21.6 | -21.8 | >99 |
| OCC1CC(=S)C(O)O1 | O=C1OC(CO)CC1S | -23.6 | -23.8 | >99 |
| OCC1C=C(S)C(O)O1 | O=C1OC(CO)CC1S | -21.5 | -21.9 | >99 |
| OCC1CC(S)=C(O)O1 | O=C1OC(CO)CC1S | -19.1 | -19.2 | >99 |
| O=[N+]([O-])C1=C(O)OC(CO)C1 | O=C1OC(CO)CC1[N+](=O)[O-] | -10.1 | -10.7 | >99 |
| O=C1OC(CO)CC1=[N+]([O-])O | O=C1OC(CO)CC1[N+](=O)[O-] | -4.8 | -5.4 | >99 |
| OCC1CC(c2ccccc2)=C(O)O1 | O=C1OC(CO)CC1c1ccccc1 | -18.9 | -18.6 | >99 |
| OC1=C(Br)CC(Cc2ccccc2)O1 | O=C1OC(Cc2ccccc2)CC1Br | -23.4 | -23.4 | >99 |
| OC1=C(C(F)(F)F)CC(Cc2ccccc2)O1 | O=C1OC(Cc2ccccc2)CC1C(F)(F)F | -20.7 | -20.6 | >99 |
| OC1=C(Cl)CC(Cc2ccccc2)O1 | O=C1OC(Cc2ccccc2)CC1Cl | -23.2 | -23.0 | >99 |